A distorted molecule: calculated positions (Å), displacements from the relaxed shape (Å), forces (eV/Å, ±0.009) and work on the way back, half of force times distance (eV); atoms in the order of the SMILES, hydrogens last

## C/C=C/OS(C)(=O)=O

atom x y z dx dy dz Fx Fy Fz work
C1 -0.008 1.055 2.675 0.034 -0.012 0.001 -3.008 0.707 1.594 0.055
C2 -0.463 1.033 1.300 0.011 0.024 0.055 0.391 -0.768 -4.172 0.122
C3 0.334 0.714 0.217 -0.029 -0.005 -0.041 0.309 0.393 4.014 0.088
O4 -0.125 0.782 -1.048 -0.038 0.022 0.016 0.116 -0.524 -1.680 0.021
S5 0.520 -0.318 -2.074 0.020 0.003 0.002 -2.654 0.626 -1.833 0.027
C6 -0.448 -1.730 -1.671 0.006 0.009 -0.006 -0.421 -0.182 -0.531 0.000
O7 0.102 0.129 -3.389 -0.022 -0.013 -0.028 1.027 -0.405 1.925 0.036
O8 1.851 -0.583 -1.704 -0.010 -0.011 0.040 1.114 0.143 0.011 0.006
H9 -0.174 2.076 3.087 0.019 0.010 0.004 0.225 -0.612 -0.069 0.001
H10 -0.672 0.370 3.296 -0.049 -0.007 0.012 1.072 0.692 -0.564 0.032
H11 0.994 0.820 2.745 -0.017 0.007 -0.033 2.034 -0.659 0.381 0.026
H12 -1.493 1.250 1.002 0.011 0.015 0.002 0.205 0.105 0.535 -0.002
H13 1.400 0.439 0.360 -0.012 -0.048 -0.009 -0.825 0.256 -0.316 0.000
H14 -0.257 -1.979 -0.640 0.015 0.016 -0.014 -0.134 -0.032 0.351 0.004
H15 -0.112 -2.563 -2.305 0.008 -0.023 0.013 -0.059 0.397 0.119 0.004
H16 -1.507 -1.496 -1.880 -0.007 0.015 -0.040 0.608 -0.137 0.236 0.008

Sum of the work: 0.427 eV. Energy above the relaxed shape: 0.425 eV